Conformers (computed, gas phase, atoms numbered as in the SMILES, hydrogens last, ±0.4 kJ/mol)

NN[C@]1(Br)CC[C@H]2C[C@H]3[C@@H](O)N[C@H](N)C[C@@H]3S[C@H]2C1

conformer: shape | ΔE (kJ/mol)
1: H20-N1-N2-C3 -81°; N1-N2-C3-Br4 -58°; C9-C10-O11-H32 -176°; N12-C13-N14-H35 -68°; N2 on C3 axial; Br4 on C3 equatorial; C8 on C7 axial; S17 on C18 equatorial; C6 on C7 equatorial; C10 on C9 equatorial; C15 on C16 equatorial; C19 on C18 axial; C8 on C9 equatorial; O11 on C10 axial; N14 on C13 equatorial; S17 on C16 equatorial | 0.00
2: H20-N1-N2-C3 37°; N1-N2-C3-Br4 -58°; C9-C10-O11-H32 -172°; N12-C13-N14-H35 -50°; N2 on C3 axial; Br4 on C3 equatorial; C8 on C7 axial; S17 on C18 equatorial; C6 on C7 equatorial; C10 on C9 equatorial; C15 on C16 equatorial; C19 on C18 axial; C8 on C9 equatorial; O11 on C10 axial; N14 on C13 equatorial; S17 on C16 equatorial | 2.60
3: H20-N1-N2-C3 -37°; N1-N2-C3-Br4 58°; C9-C10-O11-H32 170°; N12-C13-N14-H35 -177°; N2 on C3 axial; Br4 on C3 equatorial; C8 on C7 axial; S17 on C18 equatorial; C6 on C7 equatorial; C10 on C9 equatorial; C15 on C16 equatorial; C19 on C18 axial; C8 on C9 equatorial; O11 on C10 axial; N14 on C13 equatorial; S17 on C16 equatorial | 3.81
4: H20-N1-N2-C3 79°; N1-N2-C3-Br4 -63°; C9-C10-O11-H32 -176°; N12-C13-N14-H35 -68°; N2 on C3 axial; Br4 on C3 equatorial; C8 on C7 axial; S17 on C18 equatorial; C6 on C7 equatorial; C10 on C9 equatorial; C15 on C16 equatorial; C19 on C18 axial; C8 on C9 equatorial; O11 on C10 axial; N14 on C13 equatorial; S17 on C16 equatorial | 4.08
5: H20-N1-N2-C3 80°; N1-N2-C3-Br4 -63°; C9-C10-O11-H32 -70°; N12-C13-N14-H35 -175°; N2 on C3 axial; Br4 on C3 equatorial; C8 on C7 axial; S17 on C18 equatorial; C6 on C7 equatorial; C10 on C9 equatorial; C15 on C16 equatorial; C19 on C18 axial; C8 on C9 equatorial; O11 on C10 axial; N14 on C13 equatorial; S17 on C16 equatorial | 21.23

NN[C@]1(Br)CC[C@H]2C[C@H]3[C@@H](O)N[C@@H](N)C[C@H]3S[C@@H]2C1

1: H20-N1-N2-C3 159°; N1-N2-C3-Br4 63°; C9-C10-O11-H32 71°; N12-C13-N14-H35 -66°; N2 on C3 equatorial; Br4 on C3 axial; C8 on C7 equatorial; S17 on C18 equatorial; C6 on C7 equatorial; C10 on C9 equatorial; C15 on C16 axial; C19 on C18 equatorial; C8 on C9 axial; O11 on C10 equatorial; N14 on C13 equatorial; S17 on C16 equatorial | 0.00
2: H20-N1-N2-C3 82°; N1-N2-C3-Br4 -63°; C9-C10-O11-H32 72°; N12-C13-N14-H35 52°; N2 on C3 equatorial; Br4 on C3 axial; C8 on C7 equatorial; S17 on C18 equatorial; C6 on C7 equatorial; C10 on C9 equatorial; C15 on C16 axial; C19 on C18 equatorial; C8 on C9 axial; O11 on C10 equatorial; N14 on C13 equatorial; S17 on C16 equatorial | 0.40
3: H20-N1-N2-C3 -81°; N1-N2-C3-Br4 -58°; C9-C10-O11-H32 -78°; N12-C13-N14-H35 -176°; N2 on C3 equatorial; Br4 on C3 axial; C8 on C7 equatorial; S17 on C18 equatorial; C6 on C7 equatorial; C10 on C9 equatorial; C15 on C16 axial; C19 on C18 equatorial; C8 on C9 axial; O11 on C10 equatorial; N14 on C13 equatorial; S17 on C16 equatorial | 5.97
4: H20-N1-N2-C3 159°; N1-N2-C3-Br4 63°; C9-C10-O11-H32 -76°; N12-C13-N14-H35 65°; N2 on C3 equatorial; Br4 on C3 axial; C8 on C7 equatorial; S17 on C18 equatorial; C6 on C7 equatorial; C10 on C9 equatorial; C15 on C16 axial; C19 on C18 equatorial; C8 on C9 axial; O11 on C10 equatorial; N14 on C13 equatorial; S17 on C16 equatorial | 9.85
5: H20-N1-N2-C3 -34°; N1-N2-C3-Br4 178°; C9-C10-O11-H32 74°; N12-C13-N14-H35 67°; N2 on C3 equatorial; Br4 on C3 axial; C8 on C7 equatorial; S17 on C18 equatorial; C6 on C7 equatorial; C10 on C9 equatorial; C15 on C16 axial; C19 on C18 equatorial; C8 on C9 axial; O11 on C10 equatorial; N14 on C13 equatorial; S17 on C16 equatorial | 29.36

NN[C@]1(Br)CC[C@H]2C[C@@H]3[C@@H](O)N[C@H](N)C[C@@H]3S[C@H]2C1

1: H20-N1-N2-C3 163°; N1-N2-C3-Br4 64°; C9-C10-O11-H32 170°; N12-C13-N14-H35 64° | 0.00
2: H20-N1-N2-C3 162°; N1-N2-C3-Br4 66°; C9-C10-O11-H32 -63°; N12-C13-N14-H35 -50° | 9.86
3: H20-N1-N2-C3 -83°; N1-N2-C3-Br4 -53°; C9-C10-O11-H32 172°; N12-C13-N14-H35 -67° | 17.06
4: H20-N1-N2-C3 81°; N1-N2-C3-Br4 -64°; C9-C10-O11-H32 91°; N12-C13-N14-H35 -176° | 21.57
5: H20-N1-N2-C3 -81°; N1-N2-C3-Br4 -56°; C9-C10-O11-H32 -83°; N12-C13-N14-H35 -178° | 32.29

CS(=O)(=O)c1nnc(NC(=O)Nc2ccnnc2)c(Br)n1

1: C1-S2-C5-N6 -1°; N7-C8-N9-C10 0°; C8-N9-C10-O11 180°; N9-C10-N12-C13 180°; C10-N12-C13-C14 0°; hydrogen bond N12-H···N7 1.88 Å | 0.00
2: C1-S2-C5-N6 -179°; N7-C8-N9-C10 -1°; C8-N9-C10-O11 -179°; N9-C10-N12-C13 -180°; C10-N12-C13-C14 -1°; hydrogen bond N12-H···N7 1.89 Å | 8.02
3: C1-S2-C5-N6 -133°; N7-C8-N9-C10 0°; C8-N9-C10-O11 179°; N9-C10-N12-C13 -180°; C10-N12-C13-C14 179°; hydrogen bond N12-H···N7 1.88 Å | 11.21
4: C1-S2-C5-N6 179°; N7-C8-N9-C10 0°; C8-N9-C10-O11 -180°; N9-C10-N12-C13 180°; C10-N12-C13-C14 -180°; hydrogen bond N12-H···N7 1.88 Å | 12.16